## Calculated bonds broken and formed (gas phase, 298.15 K, bond dissociation enthalpies in kcal/mol, ±0.5 kcal/mol)

Fc1ccnc(Cl)c1 + OO -> Oc1cnc(Cl)cc1F + O; broken C-H in Fc1ccnc(Cl)c1 116.8, O-O in OO 50.1; formed C-O in Oc1cnc(Cl)cc1F 112.7, H-O in O 118.6; ΔH 166.9 - 231.3 = -64.4 kcal/mol

[N-]=[N+]=COc1ccccc1 + OO -> OOc1ccccc1 + [N-]=[N+]=CO; broken O-C in [N-]=[N+]=COc1ccccc1 55.5, O-O in OO 50.1; formed O-O in OOc1ccccc1 22.7, C-O in [N-]=[N+]=CO 84.5; ΔH 105.6 - 107.2 = -1.6 kcal/mol

Cc1cncnc1Cl + F -> CF + Clc1ccncn1; broken C-C in Cc1cncnc1Cl 107.8, F-H in F 136.3; formed C-F in CF 110.3, C-H in Clc1ccncn1 115.6; ΔH 244.1 - 225.9 = 18.2 kcal/mol